Calculated bond dissociation enthalpy by substituent (isolated molecules, 298.15 K, from a machine-learned potential, ±2 kJ/mol)

substituent	molecule	product	bond dissociation enthalpy (kJ/mol)
carboxymethyl	CC(=O)N(C)CCC(=O)O	[CH2]N(CCC(=O)O)C(C)=O + [H]	385.9
H	CC(=O)N(C)C	[CH2]N(C)C(C)=O + [H]	383.8
nitro	CC(=O)N(C)C[N+](=O)[O-]	[CH2]N(C[N+](=O)[O-])C(C)=O + [H]	397.4
phenyl	CC(=O)N(C)Cc1ccccc1	[CH2]N(Cc1ccccc1)C(C)=O + [H]	386.4
silyl	CC(=O)N(C)C[SiH3]	[CH2]N(C[SiH3])C(C)=O + [H]	382.6
carbamoyl	CC(=O)N(C)CC(N)=O	[CH2]N(CC(N)=O)C(C)=O + [H]	388.9
4-cyanophenyl	CC(=O)N(C)Cc1ccc(C#N)cc1	[CH2]N(Cc1ccc(C#N)cc1)C(C)=O + [H]	386.9
acetyl	CC(=O)CN(C)C(C)=O	[CH2]N(CC(C)=O)C(C)=O + [H]	389.1

substituent	molecule	product	bond dissociation enthalpy (kJ/mol)
aminomethyl	CC(C)(C)CNC(=O)c1cccc(CN)c1	CC(C)(C)C[N]C(=O)c1cccc(CN)c1 + [H]	445.4
cyano	CC(C)(C)CNC(=O)c1cccc(C#N)c1	CC(C)(C)C[N]C(=O)c1cccc(C#N)c1 + [H]	443.9
carbamoyl	CC(C)(C)CNC(=O)c1cccc(C(N)=O)c1	CC(C)(C)C[N]C(=O)c1cccc(C(N)=O)c1 + [H]	443.0
methoxy	COc1cccc(C(=O)NCC(C)(C)C)c1	COc1cccc(C(=O)[N]CC(C)(C)C)c1 + [H]	442.3
cyclopropyl	CC(C)(C)CNC(=O)c1cccc(C2CC2)c1	CC(C)(C)C[N]C(=O)c1cccc(C2CC2)c1 + [H]	440.8
ethynyl	C#Cc1cccc(C(=O)NCC(C)(C)C)c1	C#Cc1cccc(C(=O)[N]CC(C)(C)C)c1 + [H]	442.6
hydroxy	CC(C)(C)CNC(=O)c1cccc(O)c1	CC(C)(C)C[N]C(=O)c1cccc(O)c1 + [H]	443.1
fluoro	CC(C)(C)CNC(=O)c1cccc(F)c1	CC(C)(C)C[N]C(=O)c1cccc(F)c1 + [H]	442.4

substituent	molecule	product	bond dissociation enthalpy (kJ/mol)
ethynyl	C#CC1CN(C#N)CCO1	C#C[C]1CN(C#N)CCO1 + [H]	365.2
fluoro	N#CN1CCOC(F)C1	N#CN1CCO[C](F)C1 + [H]	415.4
hydroxymethyl	N#CN1CCOC(CO)C1	N#CN1CCO[C](CO)C1 + [H]	406.8
amino	N#CN1CCOC(N)C1	N#CN1CCO[C](N)C1 + [H]	399.8
methylthio	CSC1CN(C#N)CCO1	CS[C]1CN(C#N)CCO1 + [H]	387.1
cyano	N#CC1CN(C#N)CCO1	N#C[C]1CN(C#N)CCO1 + [H]	375.6
nitro	N#CN1CCOC([N+](=O)[O-])C1	N#CN1CCO[C]([N+](=O)[O-])C1 + [H]	394.9
chloro	N#CN1CCOC(Cl)C1	N#CN1CCO[C](Cl)C1 + [H]	405.7